Acidities (calculated, gas phase, 298.15 K, machine-learned potential, ±0.5 kcal/mol)

CC(=O)CC(C)CF

{"ion_formed": "CC(=O)[CH-]C(C)CF", "atom": "C", "deprotonation_enthalpy_kcal_per_mol": 360.4}
{"ion_formed": "[CH2-]C(=O)CC(C)CF", "atom": "C", "deprotonation_enthalpy_kcal_per_mol": 362.9}

C#CCCC(=NCC(=C)C)OC

{"ion_formed": "[C-]#CCCC(=NCC(=C)C)OC", "atom": "C", "deprotonation_enthalpy_kcal_per_mol": 373.2}

CNC(=NO)c1nnc[nH]1

{"ion_formed": "CNC(=NO)c1nnc[n-]1", "atom": "N", "deprotonation_enthalpy_kcal_per_mol": 336.8}
{"ion_formed": "C[N-]C(=NO)c1nnc[nH]1", "atom": "N", "deprotonation_enthalpy_kcal_per_mol": 353.1}

CC(C)(C)CC(=O)OCS(C)(=O)=O

{"ion_formed": "CC(C)(C)[CH-]C(=O)OCS(C)(=O)=O", "atom": "C", "deprotonation_enthalpy_kcal_per_mol": 350.9}
{"ion_formed": "[CH2-]S(=O)(=O)COC(=O)CC(C)(C)C", "atom": "C", "deprotonation_enthalpy_kcal_per_mol": 358.9}
{"ion_formed": "CC(C)(C)CC(=O)O[CH-]S(C)(=O)=O", "atom": "C", "deprotonation_enthalpy_kcal_per_mol": 362.6}

OCc1cc(Br)ccc1Br

{"ion_formed": "[O-]Cc1cc(Br)ccc1Br", "atom": "O", "deprotonation_enthalpy_kcal_per_mol": 359.4}

CCC(NC(=O)c1ccccc1)C(C)C

{"ion_formed": "CCC([N-]C(=O)c1ccccc1)C(C)C", "atom": "N", "deprotonation_enthalpy_kcal_per_mol": 350.4}

CC(=O)NCC(=O)N=[N+]=[N-]

{"ion_formed": "CC(=O)N[CH-]C(=O)N=[N+]=[N-]", "atom": "C", "deprotonation_enthalpy_kcal_per_mol": 345.1}
{"ion_formed": "CC(=O)[N-]CC(=O)N=[N+]=[N-]", "atom": "N", "deprotonation_enthalpy_kcal_per_mol": 349.9}
{"ion_formed": "[CH2-]C(=O)NCC(=O)N=[N+]=[N-]", "atom": "C", "deprotonation_enthalpy_kcal_per_mol": 370.1}